Computed enthalpies of homolysis (gas phase, 298.15 K, from a machine-learned potential, ±1.8 kJ/mol):

C#CCCCCC#N:

bond  radicals formed        enthalpy of homolysis (kJ/mol)
C-C   [C]#C + [CH2]CCCC#N    524.3
C-C   C#C[CH2] + [CH2]CCC#N  331.5
C-C   C#CC[CH2] + [CH2]CC#N  384.9
C-C   C#CCC[CH2] + [CH2]C#N  350.8
C-C   C#CCCC[CH2] + [C]#N    508.8
C-H   [C]#CCCCCC#N + [H]     557.1
C-H   C#C[CH]CCCC#N + [H]    371.1
C-H   C#CC[CH]CCC#N + [H]    420.7
C-H   C#CCC[CH]CC#N + [H]    420.6
C-H   C#CCCC[CH]C#N + [H]    388.1

FCC#CCCl:

bond  radicals formed    enthalpy of homolysis (kJ/mol)
C-F   [F] + [CH2]C#CCCl  406.2
C-C   [CH2]F + [C]#CCCl  516.4
C-C   [C]#CCF + [CH2]Cl  503.2
C-Cl  [CH2]C#CCF + [Cl]  290.4
C-H   F[CH]C#CCCl + [H]  369.2
C-H   FCC#C[CH]Cl + [H]  362.9

COCCCO:

bond  radicals formed    enthalpy of homolysis (kJ/mol)
C-O   [CH3] + [O]CCCO    354.9
C-O   C[O] + [CH2]CCO    367.8
C-C   [CH2]OC + [CH2]CO  370.9
C-C   [CH2]COC + [CH2]O  372.6
C-O   [CH2]CCOC + [OH]   402.2
C-H   [CH2]OCCCO + [H]   405.4
C-H   CO[CH]CCO + [H]    400.3
C-H   COC[CH]CO + [H]    423.0
C-H   COCC[CH]O + [H]    391.2
O-H   COCCC[O] + [H]     443.3

NC(=O)COCCl:

bond  radicals formed       enthalpy of homolysis (kJ/mol)
C-N   [NH2] + O=[C]COCCl    420.8
C-C   N[C]=O + [CH2]OCCl    358.2
C-O   [CH2]C(N)=O + [O]CCl  344.2
C-O   NC(=O)C[O] + [CH2]Cl  356.2
C-Cl  [CH2]OCC(N)=O + [Cl]  347.6
N-H   [NH]C(=O)COCCl + [H]  478.9
C-H   NC(=O)[CH]OCCl + [H]  383.0
C-H   NC(=O)CO[CH]Cl + [H]  405.4

O=CC1=CCCS1(=O)=O:

bond  radicals formed             enthalpy of homolysis (kJ/mol)
C-C   [CH]=O + O=S1(=O)[C]=CCC1   417.1
C-H   O=[C]C1=CCCS1(=O)=O + [H]   380.1
C-H   O=CC1=[C]CCS1(=O)=O + [H]   473.4
C-H   O=CC1=C[CH]CS1(=O)=O + [H]  344.2
C-H   O=CC1=CC[CH]S1(=O)=O + [H]  416.1

CC#CCC(=O)CSC:

bond  radicals formed          enthalpy of homolysis (kJ/mol)
C-C   [CH3] + [C]#CCC(=O)CSC   527.7
C-C   [C]#CC + [CH2]C(=O)CSC   491.7
C-C   [CH2]C#CC + CSC[C]=O     302.9
C-C   CC#CC[C]=O + [CH2]SC     324.6
C-S   [CH2]C(=O)CC#CC + C[S]   281.9
C-S   CC#CCC(=O)C[S] + [CH3]   313.3
C-H   [CH2]C#CCC(=O)CSC + [H]  381.2
C-H   CC#C[CH]C(=O)CSC + [H]   351.3
C-H   CC#CCC(=O)[CH]SC + [H]   350.5
C-H   [CH2]SCC(=O)CC#CC + [H]  394.4

CC(C)(C)C#[N+][O-]:

bond  radicals formed               enthalpy of homolysis (kJ/mol)
C-C   [CH3] + C[C](C)C#[N+][O-]     315.0
C-C   C[C](C)C + [C]#[N+][O-]       392.9
C-H   [CH2]C(C)(C)C#[N+][O-] + [H]  431.8